Calculated geometry and vibrations (isolated molecules, Å, at the energy minimum)

C[C@H](c1cc(C(F)(F)F)[nH]n1)[C@H]1C[C@H]2C[C@@](S)(OCO)C[C@@H]2N1, C14H20F3N3O2S:

Harmonic vibrations (cm^-1): 10, 12, 30, 34, 50, 56, 87, 113, 121, 128, 144, 212, 223, 239, 244, 254, 280, 299, 317, 340, 351, 362, 367, 384, 400, 414, 424, 470, 471, 508, 530, 538, 551, 580, 594, 622, 625, 632, 669, 700, 717, 754, 758, 812, 823, 837, 848, 872, 902, 944, 959, 969, 986, 997, 1004, 1018, 1037, 1040, 1058, 1064, 1074, 1106, 1118, 1129, 1139, 1143, 1158, 1166, 1170, 1181, 1184, 1196, 1217, 1222, 1236, 1248, 1272, 1277, 1293, 1305, 1308, 1314, 1322, 1339, 1352, 1373, 1392, 1396, 1408, 1414, 1422, 1448, 1450, 1469, 1487, 1490, 1497, 1500, 1506, 1511, 1524, 1525, 1622, 2689, 2920, 3019, 3022, 3039, 3042, 3044, 3057, 3069, 3080, 3109, 3113, 3114, 3122, 3131, 3155, 3273, 3524, 3676, 3835
Zero-point energy: 907 kJ/mol
Entropy at 298.15 K (vibrations below 60 cm^-1 counted as 60): 644.4 J/(mol K)
Rotational constants (GHz): 0.323, 0.140, 0.112

43
C[C@H](c1cc(C(F)(F)F)[nH]n1)[C@H]1C[C@H]2C[C@@](S)(OCO)C[C@@H]2N1
H -1.6119 4.6020 1.6027
H 3.6571 -0.9665 -1.1178
C -1.7987 0.5659 0.2405
H 1.9906 3.9433 1.8063
C -1.8756 -0.8175 -0.3755
H -1.1431 3.1253 -0.3895
F 3.8111 -4.1954 0.2615
H -2.8667 -1.2671 -0.3659
H 0.2157 0.7027 -2.2399
H -2.6084 1.1813 -0.1654
C 0.7628 -1.8374 -1.6921
H -2.2389 -2.7898 -3.0884
C -0.9369 2.3091 1.6443
C -1.3866 -0.5324 -1.8226
S -2.2221 3.5182 2.1002
H 1.3863 3.1420 3.8275
H 0.3180 0.5069 0.0823
H -2.5180 0.9113 2.3011
H -0.2593 -1.3274 -3.4425
O 1.1841 4.3343 2.1486
C 2.3686 -2.4334 -0.3044
N 1.8044 -1.0460 -1.9617
H -0.1593 4.0101 3.5845
H -2.2571 -0.4278 -2.4758
N -0.6799 0.7791 -1.7741
H -1.5909 -3.3216 -1.5415
C 1.0739 -2.7385 -0.6498
C 3.2878 -3.0433 0.6927
O 0.1555 2.2577 2.5624
H -1.1861 -1.4897 0.1414
H -0.8934 0.2222 2.1723
H 0.4528 -3.4997 -0.2136
C -0.5249 -1.6536 -2.4335
H 0.5341 2.9585 0.1534
C -0.4489 2.4994 0.1693
C -1.6069 0.9018 1.7047
C -1.3178 -2.9516 -2.5300
C 0.6404 3.4558 3.0991
F 4.3139 -2.2186 0.9510
N 2.7635 -1.4230 -1.1060
H -0.7424 -3.7265 -3.0342
C -0.5124 1.0805 -0.3632
F 2.6655 -3.3006 1.8415

C[C@H](c1cc(C(F)(F)F)[nH]n1)[C@H]1C[C@@H]2C[C@@](S)(OCO)C[C@H]2N1, C14H20F3N3O2S:

Harmonic vibrations (cm^-1): 5, 24, 36, 40, 62, 80, 94, 117, 128, 142, 147, 198, 214, 221, 237, 249, 269, 286, 300, 319, 342, 361, 368, 395, 405, 420, 463, 493, 502, 525, 535, 536, 562, 581, 591, 594, 610, 635, 691, 706, 716, 753, 758, 819, 829, 834, 845, 856, 885, 936, 957, 964, 986, 994, 1002, 1017, 1032, 1043, 1060, 1078, 1084, 1092, 1105, 1119, 1137, 1148, 1150, 1162, 1170, 1177, 1182, 1191, 1209, 1222, 1227, 1240, 1271, 1286, 1304, 1310, 1311, 1317, 1323, 1337, 1346, 1377, 1382, 1413, 1416, 1417, 1426, 1440, 1450, 1457, 1487, 1492, 1494, 1495, 1502, 1509, 1522, 1524, 1621, 2687, 2939, 3015, 3033, 3040, 3041, 3044, 3055, 3057, 3066, 3114, 3118, 3121, 3133, 3133, 3147, 3283, 3547, 3674, 3781
Zero-point energy: 907 kJ/mol
Entropy at 298.15 K (vibrations below 60 cm^-1 counted as 60): 639.4 J/(mol K)
Rotational constants (GHz): 0.280, 0.204, 0.133

43
C[C@H](c1cc(C(F)(F)F)[nH]n1)[C@H]1C[C@@H]2C[C@@](S)(OCO)C[C@H]2N1
H -0.9044 0.1276 2.6244
N -2.0804 1.8178 0.9035
H 0.1587 3.0660 3.8749
H 0.5665 -0.7154 3.1347
N -2.6000 1.6115 -0.3138
H 0.9062 -4.7844 -0.4767
H -0.5788 -1.8534 -3.5181
C 0.2249 -0.8341 1.0079
C -0.5692 2.9048 3.0796
C -2.0682 1.6916 -2.7349
O 0.1082 -3.7280 -3.4910
O -0.2287 -2.3809 -1.6114
H -0.3900 -0.3014 0.2767
H 1.5947 1.3689 2.9471
H 1.3175 -0.4579 -1.4727
C -0.8231 2.2069 0.6824
C -0.5442 2.2584 -0.7003
N 1.8114 0.8490 0.8848
H -3.5549 1.3176 -0.4111
H 0.6415 -2.9027 1.4680
H -1.3030 2.1791 3.4242
H 2.7713 1.1120 1.0572
C 0.1552 -2.4367 -2.9716
H 0.8429 3.1923 1.4937
C -1.7143 1.8667 -1.3020
C 0.1025 -2.3176 0.7230
F -3.3175 1.2208 -2.8571
F -1.2511 0.8287 -3.3480
C 1.7520 -1.1616 -0.7624
C 0.8094 -2.4112 -0.6580
H 2.3017 -1.1778 1.3068
H 1.1494 -1.9983 -3.0903
F -2.0028 2.8370 -3.4169
H 0.3865 2.5138 -1.1720
C 0.1313 2.4270 1.8139
H -1.0949 3.8408 2.8996
H -0.9134 -2.6941 0.6305
H 2.7601 -1.4172 -1.0875
S 1.8664 -3.9087 -0.8041
C 0.9671 1.1577 2.0764
C 0.1162 -0.1184 2.3394
C 1.6673 -0.5760 0.6376
H 0.8299 -4.2198 -3.0864

C[C@H](c1cc(C(F)(F)F)[nH]n1)[C@H]1C[C@@H]2C[C@@](S)(OCO)C[C@@H]2N1, C14H20F3N3O2S:

Harmonic vibrations (cm^-1): 8, 16, 22, 37, 60, 73, 78, 109, 118, 127, 158, 194, 209, 222, 224, 234, 243, 270, 283, 296, 338, 347, 375, 397, 401, 409, 432, 453, 473, 491, 503, 529, 572, 577, 592, 626, 642, 710, 718, 728, 742, 763, 780, 807, 825, 836, 862, 866, 888, 925, 937, 964, 970, 995, 1002, 1016, 1034, 1040, 1054, 1066, 1075, 1083, 1096, 1112, 1117, 1135, 1136, 1166, 1172, 1178, 1198, 1209, 1213, 1231, 1236, 1249, 1261, 1276, 1295, 1302, 1306, 1318, 1326, 1344, 1348, 1359, 1364, 1378, 1397, 1401, 1412, 1438, 1450, 1464, 1478, 1488, 1493, 1494, 1500, 1508, 1521, 1531, 1624, 2697, 3005, 3017, 3028, 3045, 3056, 3061, 3063, 3089, 3093, 3106, 3119, 3121, 3126, 3137, 3138, 3272, 3480, 3671, 3839
Zero-point energy: 906 kJ/mol
Entropy at 298.15 K (vibrations below 60 cm^-1 counted as 60): 650.9 J/(mol K)
Rotational constants (GHz): 0.522, 0.088, 0.085

43
C[C@H](c1cc(C(F)(F)F)[nH]n1)[C@H]1C[C@@H]2C[C@@](S)(OCO)C[C@@H]2N1
O 1.0872 1.1445 5.1264
C -2.2439 1.9665 -1.6163
C 0.9392 0.0806 -0.3073
C -0.6756 0.4201 -2.7946
H 2.0030 1.3733 4.9557
C -0.0141 -0.6746 -4.5879
H 0.0188 2.4755 0.5029
S -0.9970 -2.3446 3.7877
H -0.0625 -1.8577 1.1298
H -0.0009 -0.4866 5.5531
H 1.0327 1.1770 -4.0336
C 1.0012 -0.2542 5.1979
H -0.1122 2.1952 -1.8245
C 0.6424 -1.2397 -5.7951
H 1.0097 -0.8573 -0.8589
H -2.9683 1.1646 -1.4810
O 1.2510 -0.8765 3.9654
F -0.2366 -1.9265 -6.5394
H -0.9165 0.7619 3.6965
N -1.0489 -1.2961 -3.9846
C 0.1308 -1.0818 3.1097
F 1.6298 -2.0887 -5.4855
H 1.6514 0.7850 -0.7473
H -1.5294 -2.1228 -4.2903
C 0.2670 0.4466 -3.8440
H 0.8327 1.7260 2.4159
H -2.3451 2.6655 -0.7896
N -0.4866 1.6414 0.7843
C -0.8323 1.3857 -1.6586
C 1.1984 -0.0902 1.1903
H 2.2410 0.0790 1.4501
C -0.6454 0.1980 2.8076
H 1.5219 -2.1737 1.8531
N -1.4729 -0.6436 -2.8940
C 0.2695 0.9820 1.8576
H -1.2046 -0.0767 -0.1527
H -0.0773 -3.3165 3.8310
F 1.1692 -0.2807 -6.5524
C 0.7264 -1.4366 1.7546
H -2.4765 2.4789 -2.5491
H 1.7456 -0.6555 5.8843
C -0.4605 0.7039 -0.3457
H -1.5615 -0.0706 2.2785

C[C@H](c1cc(C(N)=O)cc2c1[C@H](NN)OC[C@@H]2O)[N+](=O)[O-], C12H16N4O5:

Harmonic vibrations (cm^-1): 31, 45, 50, 52, 62, 78, 113, 116, 141, 168, 187, 211, 229, 234, 253, 285, 298, 310, 313, 352, 376, 382, 397, 425, 433, 466, 478, 509, 541, 552, 567, 578, 614, 648, 658, 692, 746, 753, 779, 806, 814, 847, 877, 917, 923, 930, 947, 952, 956, 1007, 1039, 1043, 1096, 1100, 1102, 1129, 1149, 1159, 1167, 1179, 1226, 1236, 1255, 1285, 1292, 1299, 1315, 1326, 1350, 1357, 1369, 1380, 1389, 1400, 1407, 1421, 1427, 1457, 1494, 1498, 1501, 1514, 1515, 1604, 1623, 1631, 1661, 1680, 1760, 2982, 3018, 3060, 3084, 3128, 3142, 3155, 3190, 3193, 3197, 3472, 3516, 3577, 3597, 3728, 3800
Zero-point energy: 776 kJ/mol
Entropy at 298.15 K (vibrations below 60 cm^-1 counted as 60): 607.9 J/(mol K)
Rotational constants (GHz): 0.347, 0.285, 0.179

37
C[C@H](c1cc(C(N)=O)cc2c1[C@H](NN)OC[C@@H]2O)[N+](=O)[O-]
H -0.3741 -3.2235 2.9405
C 0.8459 0.0142 -0.0284
H 2.3228 3.4913 -3.6958
H 2.6430 2.7507 -2.1811
N 2.7905 0.3893 1.3764
O 2.4430 0.8558 2.4497
C -1.0209 -0.9799 1.3831
O -3.6876 -0.0854 -0.9392
H -3.2795 1.7337 -0.1954
C -1.4343 0.6962 -0.4596
C 1.9041 -0.6931 0.7921
H -1.6984 2.0723 -2.0916
H -2.5527 0.9597 2.0455
H -0.6518 -0.6230 2.3543
H 3.5264 -2.1003 0.6255
H 3.1722 -1.2319 -0.8727
C 2.7303 -1.6890 0.0081
C -3.0361 0.2614 1.3544
H 1.4640 -1.1612 1.6613
H -3.4491 -1.0002 -0.7602
C -2.8977 0.7194 -0.0795
H 2.0711 -2.4975 -0.2999
C -0.5217 -0.0750 0.2718
H -0.8362 -2.6471 0.2772
N -1.0028 -3.2547 2.1500
C -0.9944 1.4881 -1.5141
C 0.7620 2.4415 -2.9704
O 3.7670 0.7504 0.7370
H -1.9297 -2.9913 2.4668
N 2.0762 2.8035 -3.0065
O -2.4430 -1.0256 1.4429
C 0.3544 1.5526 -1.8353
C 1.2661 0.8159 -1.0857
H -4.0828 0.1470 1.6244
O -0.0356 2.7972 -3.8162
N -0.5332 -2.3171 1.1852
H 2.3226 0.8556 -1.3147

C[C@H](c1cc(C(N)=O)cc2c1[C@@H](NN)OC[C@H]2O)[N+](=O)[O-], C12H16N4O5:

Harmonic vibrations (cm^-1): 35, 42, 48, 69, 71, 79, 118, 131, 143, 168, 187, 216, 255, 271, 277, 284, 301, 314, 324, 345, 347, 355, 359, 384, 434, 471, 492, 499, 512, 545, 570, 604, 625, 635, 675, 678, 720, 728, 754, 778, 795, 857, 876, 907, 922, 931, 943, 947, 973, 1038, 1049, 1073, 1091, 1101, 1103, 1132, 1148, 1157, 1158, 1181, 1223, 1246, 1255, 1279, 1285, 1300, 1324, 1329, 1348, 1356, 1364, 1389, 1394, 1407, 1416, 1424, 1428, 1461, 1498, 1502, 1509, 1512, 1519, 1617, 1625, 1630, 1660, 1678, 1759, 2984, 3056, 3060, 3069, 3130, 3131, 3148, 3151, 3192, 3224, 3467, 3534, 3570, 3603, 3736, 3808
Zero-point energy: 776 kJ/mol
Entropy at 298.15 K (vibrations below 60 cm^-1 counted as 60): 603.7 J/(mol K)
Rotational constants (GHz): 0.369, 0.286, 0.178

37
C[C@H](c1cc(C(N)=O)cc2c1[C@@H](NN)OC[C@H]2O)[N+](=O)[O-]
C 0.1692 -0.9895 -1.6762
H 3.2293 -0.1914 -0.4477
N 3.6061 -2.1660 -2.1329
C 2.3249 -1.8707 -2.4905
C -2.6337 -0.5475 -2.3926
N -2.7600 -1.2452 -0.0675
C 1.5544 -1.0069 -1.5394
H 1.4883 2.5456 3.0782
H -2.3712 -1.5605 -2.6893
H -2.5545 0.7119 -0.6624
H -1.5311 2.0679 0.5061
H 3.9063 -2.0703 -1.1819
C 2.0621 1.4146 1.3327
H -3.3376 1.3909 2.4879
C -0.0109 0.5794 0.1445
H -0.2619 -1.6006 -2.4545
H 2.4458 2.3249 0.8699
O -3.9243 -1.0405 0.2305
N -1.6447 0.5575 1.8910
C -0.8504 1.4295 1.0727
H -3.7160 -0.4491 -2.4120
O -0.0739 2.3744 1.8050
C -0.6236 -0.2168 -0.8401
O 3.1990 0.7742 1.8862
C 2.1544 -0.2243 -0.5628
H -1.0812 -0.1523 2.3387
H 4.0837 -2.8346 -2.7103
H -1.9938 2.0998 3.1221
O -2.1036 -2.2150 0.2664
H -2.1994 0.1481 -3.1072
C -2.1221 -0.2260 -0.9960
O 1.8353 -2.2619 -3.5328
N -2.4233 1.2129 2.8813
H 2.9092 -0.0479 2.2916
C 1.0684 1.8002 2.4086
C 1.3787 0.5696 0.2802
H 0.8023 0.9156 3.0027

C[C@H](c1cc(C(N)=O)cc2c1[C@@H](NN)OC[C@@H]2O)[N+](=O)[O-], C12H16N4O5:

Harmonic vibrations (cm^-1): 38, 52, 54, 69, 82, 98, 128, 134, 149, 161, 190, 222, 249, 258, 273, 295, 304, 311, 327, 342, 354, 384, 415, 426, 429, 450, 464, 497, 528, 544, 579, 586, 634, 649, 663, 702, 711, 727, 757, 780, 790, 871, 877, 905, 921, 925, 946, 961, 1004, 1041, 1053, 1068, 1078, 1090, 1103, 1123, 1138, 1151, 1161, 1189, 1225, 1247, 1255, 1279, 1287, 1300, 1311, 1331, 1352, 1354, 1368, 1385, 1389, 1400, 1402, 1421, 1425, 1459, 1495, 1501, 1509, 1517, 1522, 1610, 1624, 1628, 1660, 1680, 1762, 2973, 2986, 3060, 3066, 3129, 3137, 3152, 3157, 3207, 3207, 3467, 3536, 3570, 3592, 3721, 3812
Zero-point energy: 777 kJ/mol
Entropy at 298.15 K (vibrations below 60 cm^-1 counted as 60): 597.7 J/(mol K)
Rotational constants (GHz): 0.353, 0.303, 0.185

37
C[C@H](c1cc(C(N)=O)cc2c1[C@@H](NN)OC[C@@H]2O)[N+](=O)[O-]
C -0.7301 -3.2550 -0.7323
H 2.4943 1.6805 -1.3936
H -0.2524 -4.1470 -1.1276
H 1.4502 0.7973 -2.3209
H -3.8622 0.1948 -1.5204
O 2.8609 0.9746 0.8259
O 0.0258 -0.9442 -2.9265
N 0.5059 -1.9042 -2.3433
H 2.3805 -1.0166 0.8268
H 3.0716 2.1196 2.4823
H 2.1498 0.6256 2.7462
C -3.5843 0.9921 0.3542
C -1.6309 -0.4990 -0.2530
H -0.9684 -3.4125 0.3173
H 0.0690 1.9628 3.4274
H -1.6569 -3.0915 -1.2778
C 0.6199 0.1293 0.3406
C 0.1140 1.2592 0.9964
H 3.5164 -0.5595 -1.0975
O 0.4486 2.6953 2.9341
C 2.1198 -0.1042 0.2728
H -1.6479 2.3814 1.5077
C 2.3332 1.4520 2.0468
H 1.2721 3.0592 1.1475
C 0.2205 -2.0723 -0.8599
C -2.1265 0.6541 0.3461
C -0.2688 -0.7830 -0.2513
N 2.5378 -0.3057 -1.0847
H -2.3188 -1.1967 -0.7073
O 1.1639 -2.7853 -2.8632
H -5.2668 0.7877 -0.7377
N 2.3834 0.8277 -1.9310
N -4.3191 0.4608 -0.6677
C 1.0394 2.1835 1.7555
C -1.2531 1.5143 0.9971
H 1.1888 -2.3491 -0.4588
O -4.0794 1.6739 1.2297